# Conformers, calculated (isolated molecules, atoms numbered as in the SMILES, hydrogens last, ±0.4 kJ/mol)

## C=Cc1cccc(NC(=O)CC=O)c1

| conformer | shape | energy above the lowest (kJ/mol) |
| --- | --- | --- |
| 1 | C1-C2-C3-C4 -179°; C6-C7-N8-C9 179°; C7-N8-C9-O10 0°; N8-C9-C11-C12 3°; C9-C11-C12-O13 -2°; hydrogen bond N8-H···O13 1.90 Å | 0.00 |
| 2 | C1-C2-C3-C4 -2°; C6-C7-N8-C9 -179°; C7-N8-C9-O10 0°; N8-C9-C11-C12 -2°; C9-C11-C12-O13 1°; hydrogen bond N8-H···O13 1.90 Å | 1.17 |
| 3 | C1-C2-C3-C4 0°; C6-C7-N8-C9 0°; C7-N8-C9-O10 0°; N8-C9-C11-C12 -1°; C9-C11-C12-O13 1°; hydrogen bond N8-H···O13 1.90 Å | 1.21 |
| 4 | C1-C2-C3-C4 -175°; C6-C7-N8-C9 -2°; C7-N8-C9-O10 1°; N8-C9-C11-C12 -1°; C9-C11-C12-O13 1°; hydrogen bond N8-H···O13 1.89 Å | 1.30 |

## O=C(O)C[C@H](F)c1ccc(Cl)cc1

| conformer | shape | energy above the lowest (kJ/mol) |
| --- | --- | --- |
| 1 | O1-C2-O3-H14 1°; O1-C2-C4-C5 23°; C2-C4-C5-F6 -168°; C4-C5-C7-C8 -97° | 0.00 |
| 2 | O1-C2-O3-H14 -1°; O1-C2-C4-C5 -33°; C2-C4-C5-F6 -68°; C4-C5-C7-C8 -84° | 2.15 |
| 3 | O1-C2-O3-H14 -1°; O1-C2-C4-C5 131°; C2-C4-C5-F6 -58°; C4-C5-C7-C8 -87° | 4.29 |
| 4 | O1-C2-O3-H14 0°; O1-C2-C4-C5 -132°; C2-C4-C5-F6 -177°; C4-C5-C7-C8 -103° | 4.85 |

## O=[N+]([O-])[C@H]1Cc2c1coc2NO

| conformer | shape | energy above the lowest (kJ/mol) |
| --- | --- | --- |
| 1 | O1-N2-C4-C5 179°; O9-C10-N11-O12 78°; C10-N11-O12-H18 -118° | 0.00 |
| 2 | O1-N2-C4-C5 -139°; O9-C10-N11-O12 -77°; C10-N11-O12-H18 117° | 0.10 |
| 3 | O1-N2-C4-C5 40°; O9-C10-N11-O12 159°; C10-N11-O12-H18 122° | 1.46 |

## C=C(CO/C=C/C(C)C)c1ccccc1

| conformer | shape | energy above the lowest (kJ/mol) |
| --- | --- | --- |
| 1 | C1-C2-C3-O4 -126°; C2-C3-O4-C5 -178°; C3-O4-C5-C6 -1°; C5-C6-C7-C8 -117°; C1-C2-C10-C11 -152° | 0.00 |
| 2 | C1-C2-C3-O4 -2°; C2-C3-O4-C5 180°; C3-O4-C5-C6 -2°; C5-C6-C7-C8 -122°; C1-C2-C10-C11 140° | 0.35 |
| 3 | C1-C2-C3-O4 126°; C2-C3-O4-C5 179°; C3-O4-C5-C6 0°; C5-C6-C7-C8 -124°; C1-C2-C10-C11 -30° | 2.72 |
| 4 | C1-C2-C3-O4 -143°; C2-C3-O4-C5 68°; C3-O4-C5-C6 5°; C5-C6-C7-C8 123°; C1-C2-C10-C11 -146° | 2.87 |
| 5 | C1-C2-C3-O4 -142°; C2-C3-O4-C5 70°; C3-O4-C5-C6 3°; C5-C6-C7-C8 -122°; C1-C2-C10-C11 33° | 3.72 |

## C[S@](=O)/C=N\O

| conformer | shape | energy above the lowest (kJ/mol) |
| --- | --- | --- |
| 1 | C1-S2-C4-N5 -77°; C4-N5-O6-H11 -176° | 0.00 |
| 2 | C1-S2-C4-N5 88°; C4-N5-O6-H11 15°; hydrogen bond O6-H···O3 1.72 Å | 6.97 |
| 3 | C1-S2-C4-N5 71°; C4-N5-O6-H11 178° | 21.22 |

## COc1nccc(C(N)=O)n1

| conformer | shape | energy above the lowest (kJ/mol) |
| --- | --- | --- |
| 1 | C1-O2-C3-N4 0°; C6-C7-C8-N9 -180°; C7-C8-N9-H17 179° | 0.00 |
| 2 | C1-O2-C3-N4 -180°; C6-C7-C8-N9 180°; C7-C8-N9-H17 0° | 4.26 |
| 3 | C1-O2-C3-N4 -179°; C6-C7-C8-N9 -34°; C7-C8-N9-H17 -21° | 33.47 |